# Conformers, calculated (gas phase, atoms numbered as in the SMILES, hydrogens last, ±0.1 kcal/mol)

## CO[C@](O)(CCl)CC(N)=O

| conformer | shape | ΔE (kcal/mol) |
| --- | --- | --- |
| 1 | C1-O2-C3-O4 60°; O2-C3-O4-H14 77°; O2-C3-C5-Cl6 -52°; O2-C3-C7-C8 -61°; C3-C7-C8-N9 129°; hydrogen bond O4-H···O10 1.86 Å | 0.00 |
| 2 | C1-O2-C3-O4 46°; O2-C3-O4-H14 80°; O2-C3-C5-Cl6 -171°; O2-C3-C7-C8 -63°; C3-C7-C8-N9 132°; hydrogen bond O4-H···O10 1.84 Å | 1.65 |
| 3 | C1-O2-C3-O4 61°; O2-C3-O4-H14 156°; O2-C3-C5-Cl6 -57°; O2-C3-C7-C8 -177°; C3-C7-C8-N9 -142°; hydrogen bond O4-H···O10 1.86 Å | 1.74 |
| 4 | C1-O2-C3-O4 -61°; O2-C3-O4-H14 158°; O2-C3-C5-Cl6 -69°; O2-C3-C7-C8 177°; C3-C7-C8-N9 -125°; hydrogen bond O4-H···O10 1.89 Å | 2.12 |
| 5 | C1-O2-C3-O4 -60°; O2-C3-O4-H14 97°; O2-C3-C5-Cl6 -65°; O2-C3-C7-C8 -80°; C3-C7-C8-N9 144°; hydrogen bond O4-H···O10 1.79 Å | 3.31 |

## CC[C@H]1CCC(=O)[C@H](C(=O)OC)C1

| conformer | shape | ΔE (kcal/mol) |
| --- | --- | --- |
| 1 | C1-C2-C3-C4 63°; C6-C8-C9-O10 -150°; C8-C9-O11-C12 177° | 0.00 |
| 2 | C1-C2-C3-C4 173°; C6-C8-C9-O10 -20°; C8-C9-O11-C12 179° | 0.11 |
| 3 | C1-C2-C3-C4 63°; C6-C8-C9-O10 -20°; C8-C9-O11-C12 179° | 0.17 |
| 4 | C1-C2-C3-C4 176°; C6-C8-C9-O10 -95°; C8-C9-O11-C12 -175° | 0.91 |
| 5 | C1-C2-C3-C4 -63°; C6-C8-C9-O10 -19°; C8-C9-O11-C12 179° | 1.03 |

## CNc1nc(OC)c(C#CN2CCCC2)c(S(C)(=O)=O)n1

| conformer | shape | ΔE (kcal/mol) |
| --- | --- | --- |
| 1 | C1-N2-C3-N4 180°; N4-C5-O6-C7 0°; C8-C16-S17-C18 180° | 0.00 |
| 2 | C1-N2-C3-N4 5°; N4-C5-O6-C7 -1°; C8-C16-S17-C18 -180° | 0.49 |
| 3 | C1-N2-C3-N4 8°; N4-C5-O6-C7 0°; C8-C16-S17-C18 -180° | 0.58 |
| 4 | C1-N2-C3-N4 173°; N4-C5-O6-C7 0°; C8-C16-S17-C18 66° | 1.48 |

## CC(=O)[C@](O)(C#N)Cc1ccncc1

| conformer | shape | ΔE (kcal/mol) |
| --- | --- | --- |
| 1 | C1-C2-C4-O5 176°; C2-C4-O5-H18 -1°; C2-C4-C8-C9 -53°; C4-C8-C9-C10 -70°; hydrogen bond O5-H···O3 1.92 Å | 0.00 |
| 2 | C1-C2-C4-O5 173°; C2-C4-O5-H18 2°; C2-C4-C8-C9 -53°; C4-C8-C9-C10 102°; hydrogen bond O5-H···O3 1.93 Å | 0.02 |
| 3 | C1-C2-C4-O5 151°; C2-C4-O5-H18 22°; C2-C4-C8-C9 57°; C4-C8-C9-C10 -99°; hydrogen bond O5-H···O3 2.01 Å | 0.46 |
| 4 | C1-C2-C4-O5 -179°; C2-C4-O5-H18 -6°; C2-C4-C8-C9 -177°; C4-C8-C9-C10 86°; hydrogen bond O5-H···O3 1.94 Å | 0.49 |

## O=C(O)[C@H]1CSC[C@H]2[C@H]([N+](=O)[O-])CC[C@]21Sc1ncsn1

| conformer | shape | ΔE (kcal/mol) |
| --- | --- | --- |
| 1 | O1-C2-O3-H22 -2°; O1-C2-C4-C5 -60°; C8-C9-N10-O11 -94°; C14-C15-S16-C17 -171°; C15-S16-C17-N18 180° | 0.00 |
| 2 | O1-C2-O3-H22 -2°; O1-C2-C4-C5 -58°; C8-C9-N10-O11 -129°; C14-C15-S16-C17 -173°; C15-S16-C17-N18 4° | 1.01 |
| 3 | O1-C2-O3-H22 2°; O1-C2-C4-C5 113°; C8-C9-N10-O11 -134°; C14-C15-S16-C17 -174°; C15-S16-C17-N18 5° | 2.01 |
| 4 | O1-C2-O3-H22 1°; O1-C2-C4-C5 -122°; C8-C9-N10-O11 -62°; C14-C15-S16-C17 64°; C15-S16-C17-N18 -178° | 2.56 |
| 5 | O1-C2-O3-H22 -3°; O1-C2-C4-C5 -57°; C8-C9-N10-O11 48°; C14-C15-S16-C17 -57°; C15-S16-C17-N18 -70° | 4.57 |

## O=C(O)[C@H]1CSC[C@H]2[C@H]([N+](=O)[O-])CC[C@@]21Sc1ncsn1

| conformer | shape | ΔE (kcal/mol) |
| --- | --- | --- |
| 1 | O1-C2-O3-H22 -5°; O1-C2-C4-C5 -25°; C8-C9-N10-O11 105°; C14-C15-S16-C17 -54°; C15-S16-C17-N18 -176°; C2 on C4 equatorial; C9 on C8 equatorial; C14 on C15 equatorial; S16 on C15 axial | 0.00 |
| 2 | O1-C2-O3-H22 1°; O1-C2-C4-C5 -163°; C8-C9-N10-O11 -71°; C14-C15-S16-C17 -54°; C15-S16-C17-N18 73°; C2 on C4 equatorial; C9 on C8 equatorial; C14 on C15 equatorial; S16 on C15 axial | 1.08 |
| 3 | O1-C2-O3-H22 2°; O1-C2-C4-C5 -171°; C8-C9-N10-O11 -75°; C14-C15-S16-C17 -48°; C15-S16-C17-N18 -106°; C2 on C4 equatorial; C9 on C8 equatorial; C14 on C15 equatorial; S16 on C15 axial | 1.50 |